Computed conformers (gas phase, atoms numbered as in the SMILES, hydrogens last, ±0.1 kcal/mol)

CCN(C(=O)OCSC)c1cc(N)nnn1:

conformer	shape	energy above the lowest (kcal/mol)
1	C1-C2-N3-C4 83°; C2-N3-C4-O5 -175°; N3-C4-O6-C7 -173°; C4-O6-C7-S8 86°; O6-C7-S8-C9 72°	0.00
2	C1-C2-N3-C4 81°; C2-N3-C4-O5 -173°; N3-C4-O6-C7 -174°; C4-O6-C7-S8 100°; O6-C7-S8-C9 -76°	0.22
3	C1-C2-N3-C4 83°; C2-N3-C4-O5 -176°; N3-C4-O6-C7 -175°; C4-O6-C7-S8 98°; O6-C7-S8-C9 -79°	0.28
4	C1-C2-N3-C4 -86°; C2-N3-C4-O5 179°; N3-C4-O6-C7 180°; C4-O6-C7-S8 180°; O6-C7-S8-C9 70°	0.85
5	C1-C2-N3-C4 -80°; C2-N3-C4-O5 -7°; N3-C4-O6-C7 -179°; C4-O6-C7-S8 -179°; O6-C7-S8-C9 -70°	2.19

CCCC(=O)Cl:

conformer	shape	energy above the lowest (kcal/mol)
1	C1-C2-C3-C4 -180°; C2-C3-C4-O5 0°	0.00
2	C1-C2-C3-C4 70°; C2-C3-C4-O5 9°	0.04
3	C1-C2-C3-C4 -58°; C2-C3-C4-O5 115°	0.29
4	C1-C2-C3-C4 -179°; C2-C3-C4-O5 -106°	0.58

CC[C@@H]1C(=O)OC[C@@H]1c1ccc([N+](=O)[O-])cc1:

conformer	shape	energy above the lowest (kcal/mol)
1	C1-C2-C3-C4 -171°; C7-C8-C9-C10 134°; C11-C12-N13-O14 -2°	0.00
2	C1-C2-C3-C4 -74°; C7-C8-C9-C10 142°; C11-C12-N13-O14 -1°	0.59
3	C1-C2-C3-C4 52°; C7-C8-C9-C10 -34°; C11-C12-N13-O14 -2°	2.14
4	C1-C2-C3-C4 -68°; C7-C8-C9-C10 -179°; C11-C12-N13-O14 0°	2.21
5	C1-C2-C3-C4 59°; C7-C8-C9-C10 6°; C11-C12-N13-O14 0°	2.52

CC[C@@H]1C(=O)OC[C@H]1c1ccc([N+](=O)[O-])cc1:

conformer	shape	energy above the lowest (kcal/mol)
1	C1-C2-C3-C4 -175°; C7-C8-C9-C10 68°; C11-C12-N13-O14 -179°	0.00
2	C1-C2-C3-C4 64°; C7-C8-C9-C10 58°; C11-C12-N13-O14 179°	0.03
3	C1-C2-C3-C4 -75°; C7-C8-C9-C10 60°; C11-C12-N13-O14 -180°	0.22
4	C1-C2-C3-C4 66°; C7-C8-C9-C10 -79°; C11-C12-N13-O14 -177°	0.78
5	C1-C2-C3-C4 -172°; C7-C8-C9-C10 -145°; C11-C12-N13-O14 179°	0.97

CC(C)(C)c1ccc(/N=C/c2cnnc3c2SCC3)c(CN)c1:

conformer	shape	energy above the lowest (kcal/mol)
1	C1-C2-C5-C6 122°; C7-C8-N9-C10 -35°; N9-C10-C11-C12 177°; C8-C20-C21-N22 -69°; C20-C21-N22-H43 66°	0.00
2	C1-C2-C5-C6 178°; C7-C8-N9-C10 -43°; N9-C10-C11-C12 -177°; C8-C20-C21-N22 163°; C20-C21-N22-H43 174°	0.93
3	C1-C2-C5-C6 0°; C7-C8-N9-C10 108°; N9-C10-C11-C12 -174°; C8-C20-C21-N22 81°; C20-C21-N22-H43 60°	1.78
4	C1-C2-C5-C6 61°; C7-C8-N9-C10 39°; N9-C10-C11-C12 0°; C8-C20-C21-N22 69°; C20-C21-N22-H43 52°	2.59
5	C1-C2-C5-C6 118°; C7-C8-N9-C10 136°; N9-C10-C11-C12 1°; C8-C20-C21-N22 90°; C20-C21-N22-H43 57°	3.66

C=C[C@@H]1CCC[C@@H](C=C)N1:

conformer	shape	energy above the lowest (kcal/mol)
1	C1-C2-C3-C4 136°; C6-C7-C8-C9 -117°; C2 on C3 axial; C8 on C7 equatorial	0.00
2	C1-C2-C3-C4 -120°; C6-C7-C8-C9 -117°; C2 on C3 axial; C8 on C7 equatorial	0.11
3	C1-C2-C3-C4 -118°; C6-C7-C8-C9 -12°; C2 on C3 equatorial; C8 on C7 axial	0.65
4	C1-C2-C3-C4 134°; C6-C7-C8-C9 142°; C2 on C3 equatorial; C8 on C7 axial	0.99
5	C1-C2-C3-C4 -13°; C6-C7-C8-C9 111°; C2 on C3 axial; C8 on C7 equatorial	1.12